One bond to hydrogen stretched or pressed, calculated positions (nm) and forces (kJ/mol/nm, ±9). Atoms in the order of the SMILES, hydrogens last

molecule	bond	relaxed length (nm)	length (nm)	force on H, away from its neighbour (kJ/mol/nm)	energy above the relaxed shape (kJ/mol)
COC[C@H]1C[C@@H]1c1ccc(C(F)(F)F)cc1	C4–H22	0.1083	0.0996	3695	14.7

COC[C@H]1C[C@@H]1c1ccc(C(F)(F)F)cc1

C1: at (0.0827, -0.3044, -0.1419); force (9, 15, -9)
O2: at (0.2200, -0.2727, -0.1503); force (-4, -6, 19)
C3: at (0.2440, -0.1426, -0.1987); force (-12, 31, -54)
C4: at (0.1952, -0.0338, -0.1072); force (-1065, 257, -3367)
C5: at (0.1804, 0.1048, -0.1615); force (-7, 5, -68)
C6: at (0.0573, 0.0248, -0.1271); force (0, 2, -50)
C7: at (-0.0271, 0.0604, -0.0109); force (-3, 16, 16)
C8: at (0.0266, 0.1159, 0.1056); force (3, -11, -13)
C9: at (-0.0548, 0.1480, 0.2133); force (20, 15, 17)
C10: at (-0.1917, 0.1252, 0.2059); force (-2, -24, -21)
C11: at (-0.2798, 0.1555, 0.3231); force (-5, 12, 15)
F12: at (-0.2270, 0.2486, 0.4032); force (0, -5, -3)
F13: at (-0.3010, 0.0467, 0.3989); force (2, 4, -5)
F14: at (-0.4003, 0.1995, 0.2849); force (-6, -4, 1)
C15: at (-0.2468, 0.0698, 0.0910); force (-20, -1, -4)
C16: at (-0.1648, 0.0378, -0.0163); force (11, 12, 44)
H17: at (0.0319, -0.2456, -0.0652); force (-6, -3, -4)
H18: at (0.0328, -0.2878, -0.2380); force (-1, 1, 1)
H19: at (0.0763, -0.4097, -0.1163); force (-5, -11, 5)
H20: at (0.1980, -0.1296, -0.2976); force (5, -8, -22)
H21: at (0.3521, -0.1356, -0.2106); force (-11, -1, 0)
H22: at (0.2254, -0.0421, -0.0126); force (1114, -286, 3511)
H23: at (0.2016, 0.1203, -0.2664); force (-15, -3, 21)
H24: at (0.2050, 0.1879, -0.0972); force (6, 3, 6)
H25: at (0.0024, -0.0146, -0.2116); force (-10, 6, -6)
H26: at (0.1328, 0.1349, 0.1128); force (-5, -4, 2)
H27: at (-0.0121, 0.1914, 0.3026); force (-2, -4, -6)
H28: at (-0.3534, 0.0524, 0.0853); force (21, 3, -5)
H29: at (-0.2080, -0.0047, -0.1057); force (-11, -11, -23)